Isomers, calculated (isolated molecules, 298.15 K)

C13H17F3Si (±1.1 kJ/mol)

{"isomer": "C[Si](C)(C)C/C=C/c1ccc(C(F)(F)F)cc1", "enthalpy_above_the_lowest_of_these_kj_per_mol": 0}
{"isomer": "C[Si](C)(C)C/C=C\\c1ccc(C(F)(F)F)cc1", "enthalpy_above_the_lowest_of_these_kj_per_mol": 7}

C4H8ClN (±0.7 kJ/mol)

{"isomer": "NC/C=C/CCl", "enthalpy_above_the_lowest_of_these_kj_per_mol": 0}
{"isomer": "NC/C=C\\CCl", "enthalpy_above_the_lowest_of_these_kj_per_mol": 8}

C10H10ClNO2 (±3 kJ/mol)

{"isomer": "CC(=O)Nc1cc(Cl)cc(C(C)=O)c1", "enthalpy_above_the_lowest_of_these_kj_per_mol": 0}
{"isomer": "N#CCC(O)(O)Cc1ccc(Cl)cc1", "enthalpy_above_the_lowest_of_these_kj_per_mol": 49}
{"isomer": "N/C=C\\C(=O)OCc1ccc(Cl)cc1", "enthalpy_above_the_lowest_of_these_kj_per_mol": 49}
{"isomer": "CO[C@](O)(CCl)c1ccc(C#N)cc1", "enthalpy_above_the_lowest_of_these_kj_per_mol": 100}
{"isomer": "O=C(CCCl)/N=C/Oc1ccccc1", "enthalpy_above_the_lowest_of_these_kj_per_mol": 103}
{"isomer": "O=C(O)C[C@H]1CN1c1ccc(Cl)cc1", "enthalpy_above_the_lowest_of_these_kj_per_mol": 109}
{"isomer": "C=CC[C@H](Cl)c1ccc([N+](=O)[O-])cc1", "enthalpy_above_the_lowest_of_these_kj_per_mol": 365}
{"isomer": "O=[N+]([O-])[C@H]1CC[C@@H]1c1ccc(Cl)cc1", "enthalpy_above_the_lowest_of_these_kj_per_mol": 369}

C9H11NOS (±2 kJ/mol)

{"isomer": "CCc1cccc(C(N)=O)c1S", "enthalpy_above_the_lowest_of_these_kj_per_mol": 0}
{"isomer": "NC(=O)CSCc1ccccc1", "enthalpy_above_the_lowest_of_these_kj_per_mol": 12}
{"isomer": "CC(=O)CNc1cccc(S)c1", "enthalpy_above_the_lowest_of_these_kj_per_mol": 82}
{"isomer": "Nc1ccc(CSCC=O)cc1", "enthalpy_above_the_lowest_of_these_kj_per_mol": 89}
{"isomer": "CSc1cccc(NCC=O)c1", "enthalpy_above_the_lowest_of_these_kj_per_mol": 119}
{"isomer": "CN(/C=C/c1cccs1)CC=O", "enthalpy_above_the_lowest_of_these_kj_per_mol": 204}
{"isomer": "C[S@](=O)[C@@H]1CN1c1ccccc1", "enthalpy_above_the_lowest_of_these_kj_per_mol": 269}
{"isomer": "Cc1ccc([C@H](CS)N=O)cc1", "enthalpy_above_the_lowest_of_these_kj_per_mol": 281}